# Isomers (computed, isolated molecules, 298.15 K, machine-learned potential, ±0.009 eV)

## C8H12O3

isomer	ΔH relative to the lowest isomer listed (eV)
CCC(=O)/C=C\CC(=O)OC	0.014
CCC(=O)/C=C/CC(=O)OC	0.000

## C11H13Br

isomer	ΔH relative to the lowest isomer listed (eV)
Br[C@@H]1CC[C@@H](c2ccccc2)C1	0.000
Br[C@@H]1CC[C@H](c2ccccc2)C1	0.000